Enthalpies of homolysis (computed, isolated molecules, 298.15 K, ±2 kJ/mol)

COCN=CCBr:

bond	radicals formed	enthalpy of homolysis (kJ/mol)
C-O	methyl radical, [CH3] + [O]CN=CCBr	346.7
C-O	methoxy radical, C[O] + [CH2]N=CCBr	315.7
C-N	[CH2]OC + [N]=CCBr	318.5
C-C	[CH]=NCOC + [CH2]Br	376.5
C-Br	[CH2]C=NCOC + bromine atom, [Br]	247.1
C-H	[CH2]OCN=CCBr + hydrogen atom, [H]	405.3
C-H	CO[CH]N=CCBr + hydrogen atom, [H]	330.2
C-H	COCN=[C]CBr + hydrogen atom, [H]	417.2
C-H	COCN=C[CH]Br + hydrogen atom, [H]	371.0

COCN=CCC#N:

bond	radicals formed	enthalpy of homolysis (kJ/mol)
C-O	methyl radical, [CH3] + N#CCC=NC[O]	348.4
C-O	methoxy radical, C[O] + [CH2]N=CCC#N	321.2
C-N	[CH2]OC + [N]=CCC#N	321.3
C-C	[CH]=NCOC + [CH2]C#N	347.0
C-C	[CH2]C=NCOC + [C]#N	453.5
C-H	[CH2]OCN=CCC#N + hydrogen atom, [H]	403.9
C-H	CO[CH]N=CCC#N + hydrogen atom, [H]	336.4
C-H	COCN=[C]CC#N + hydrogen atom, [H]	416.6
C-H	COCN=C[CH]C#N + hydrogen atom, [H]	353.9

COCN=CCC(C)(C)C:

bond	radicals formed	enthalpy of homolysis (kJ/mol)
C-O	methyl radical, [CH3] + CC(C)(C)CC=NC[O]	344.5
C-O	methoxy radical, C[O] + [CH2]N=CCC(C)(C)C	318.5
C-N	[CH2]OC + CC(C)(C)CC=[N]	308.6
C-C	[CH]=NCOC + [CH2]C(C)(C)C	380.8
C-C	[CH2]C=NCOC + tert-butyl radical, C[C](C)C	316.3
C-C	COCN=CC[C](C)C + methyl radical, [CH3]	365.1
C-H	[CH2]OCN=CCC(C)(C)C + hydrogen atom, [H]	403.7
C-H	CO[CH]N=CCC(C)(C)C + hydrogen atom, [H]	330.3
C-H	COCN=[C]CC(C)(C)C + hydrogen atom, [H]	404.0
C-H	COCN=C[CH]C(C)(C)C + hydrogen atom, [H]	379.5
C-H	[CH2]C(C)(C)CC=NCOC + hydrogen atom, [H]	428.9

COCN=CCC(F)(F)F:

bond	radicals formed	enthalpy of homolysis (kJ/mol)
C-O	methyl radical, [CH3] + [O]CN=CCC(F)(F)F	348.0
C-O	methoxy radical, C[O] + [CH2]N=CCC(F)(F)F	320.3
C-N	[CH2]OC + [N]=CCC(F)(F)F	318.8
C-C	[CH]=NCOC + [CH2]C(F)(F)F	388.9
C-C	[CH2]C=NCOC + F[C](F)F	373.3
C-F	COCN=CC[C](F)F + fluorine atom, [F]	533.7
C-H	[CH2]OCN=CCC(F)(F)F + hydrogen atom, [H]	403.5
C-H	CO[CH]N=CCC(F)(F)F + hydrogen atom, [H]	335.5
C-H	COCN=[C]CC(F)(F)F + hydrogen atom, [H]	413.6
C-H	COCN=C[CH]C(F)(F)F + hydrogen atom, [H]	386.4

COCN=CCC(N)=O:

bond	radicals formed	enthalpy of homolysis (kJ/mol)
C-O	methyl radical, [CH3] + NC(=O)CC=NC[O]	347.0
C-O	methoxy radical, C[O] + [CH2]N=CCC(N)=O	319.7
C-N	[CH2]OC + [N]=CCC(N)=O	319.5
C-C	[CH]=NCOC + [CH2]C(N)=O	371.3
C-C	[CH2]C=NCOC + N[C]=O	324.0
C-N	COCN=CC[C]=O + amino radical, [NH2]	424.7
C-H	[CH2]OCN=CCC(N)=O + hydrogen atom, [H]	403.5
C-H	CO[CH]N=CCC(N)=O + hydrogen atom, [H]	331.8
C-H	COCN=[C]CC(N)=O + hydrogen atom, [H]	407.2
C-H	COCN=C[CH]C(N)=O + hydrogen atom, [H]	359.4
N-H	COCN=CCC([NH])=O + hydrogen atom, [H]	477.7

COCN=CCC1CC1:

bond	radicals formed	enthalpy of homolysis (kJ/mol)
C-O	methyl radical, [CH3] + [O]CN=CCC1CC1	341.9
C-O	methoxy radical, C[O] + [CH2]N=CCC1CC1	316.8
C-N	[CH2]OC + [N]=CCC1CC1	306.3
C-C	[CH]=NCOC + [CH2]C1CC1	364.7
C-C	[CH2]C=NCOC + [CH]1CC1	362.7
C-H	[CH2]OCN=CCC1CC1 + hydrogen atom, [H]	404.6
C-H	CO[CH]N=CCC1CC1 + hydrogen atom, [H]	330.7
C-H	COCN=[C]CC1CC1 + hydrogen atom, [H]	405.1
C-H	COCN=C[CH]C1CC1 + hydrogen atom, [H]	352.9
C-H	COCN=CC[C]1CC1 + hydrogen atom, [H]	445.5
C-H	COCN=CCC1[CH]C1 + hydrogen atom, [H]	455.1